Distorted molecules, calculated positions (pm) and forces (nN, ±0.014). Atoms in the order of the SMILES, hydrogens last

O=C(CC(=O)[C@@H]1CO1)C(F)F

Energy above the relaxed shape: 44 zJ

atom x y z Fx Fy Fz
O1 -177.5 -63.0 103.5 -0.012 -0.096 -0.024
C2 -65.8 -100.3 78.0 -0.055 0.067 0.062
C3 -3.9 -91.7 -59.5 -0.048 -0.014 -0.039
C4 -69.5 19.2 -138.8 -0.062 -0.186 -0.009
O5 -135.0 -0.6 -238.2 0.046 0.045 0.013
C6 -48.8 158.1 -87.3 0.819 0.196 2.361
C7 88.2 209.0 -71.8 -2.115 -0.977 2.291
O8 4.4 164.8 52.7 1.608 1.157 -5.390
C9 18.8 -165.4 187.2 0.041 0.067 -0.038
F10 42.4 -294.3 151.6 0.005 -0.012 0.004
F11 138.7 -103.4 195.8 -0.028 -0.039 0.007
H12 -20.1 -186.1 -111.5 0.005 0.005 -0.016
H13 103.4 -75.4 -49.5 0.018 0.004 0.011
H14 -129.1 227.5 -108.0 0.018 -0.031 -0.034
H15 105.1 315.5 -80.8 -0.115 -0.102 0.394
H16 172.0 144.8 -96.1 -0.125 -0.079 0.409
H17 -31.1 -162.6 283.7 0.000 -0.007 -0.001

N#C[C@H]1C=C[C@H](c2ccc(F)cc2)C=C1

Energy above the relaxed shape: 69 zJ

atom x y z Fx Fy Fz
N1 -177.3 409.2 -301.4 1.011 -1.302 0.506
C2 -121.2 312.9 -266.9 -2.396 2.493 -1.049
C3 -59.7 190.3 -225.0 1.756 -2.340 0.976
C4 42.1 220.6 -117.5 1.057 0.112 0.947
C5 44.5 166.2 5.2 -0.940 -1.380 -1.650
C6 -52.9 58.0 50.1 -1.682 2.368 -0.302
C7 9.6 -69.1 94.8 1.092 0.448 3.284
C8 1.5 -107.5 230.2 0.087 -1.759 -0.813
C9 63.8 -226.6 275.3 0.170 2.264 -5.552
C10 137.8 -298.4 180.1 -1.035 1.980 0.877
F11 199.6 -407.7 220.0 0.774 -1.552 0.271
C12 153.4 -255.6 48.1 0.675 -2.211 2.891
C13 91.8 -141.8 11.3 -1.013 2.141 -4.137
C14 -153.2 27.2 -58.2 -0.755 -0.306 0.922
C15 -158.7 83.8 -176.7 1.048 1.884 -2.190
H16 -4.6 151.5 -313.6 -0.530 0.169 0.629
H17 122.2 290.9 -141.0 -0.631 -0.016 -0.211
H18 122.2 194.5 73.1 0.433 0.113 0.508
H19 -109.0 105.5 134.5 0.448 -1.044 -0.532
H20 -61.3 -52.7 298.9 0.136 0.246 0.010
H21 53.4 -256.5 372.5 -0.105 -1.391 3.469
H22 216.0 -312.7 -15.9 0.525 -0.480 -0.822
H23 102.9 -109.5 -94.8 -0.180 -0.177 1.487
H24 -231.8 -45.6 -38.7 0.558 -0.085 0.489
H25 -231.3 54.8 -250.5 -0.505 -0.177 -0.005